**Calculated heats of reaction (isolated molecules, 298.15 K, ±0.7 kcal/mol)**

reaction: type | ΔH (kcal/mol)
COc1ccc(CP[Si](C)(C)C)cc1 + C = COc1ccc(C)cc1 + CP[Si](C)(C)C: exchange of groups with methane | 4.2
COc1ccc(PC)cc1 + O[N+](=O)[O-] = COc1ccc(PC)cc1[N+](=O)[O-] + O: nitration of the aromatic ring with nitric acid | -24.7
COc1ccc(PCCF)cc1 + C = CCF + COc1ccc(PC)cc1: exchange of groups with methane | 2.0
CP(C)CPC1CCC1 + ClCl = CP(C)CPC1(Cl)CCC1 + Cl: chlorination of a saturated carbon | -31.8